## Computed bond lengths and angles (gas phase, atoms numbered as in the SMILES, hydrogens last)

### OC[C@@H]1CCc2ocnc2[C@@]1(Br)/N=N/[C@@H]1CCC[C@@H]2COCC[C@H]21

bond: length (Å)
O1-C2: 1.413
C2-C3: 1.532
C3-C4: 1.531
C4-C5: 1.534
C5-C6: 1.478
C6:O7: 1.364
O7:C8: 1.360
C8:N9: 1.287
N9:C10: 1.391
C10-C11: 1.483
C11-Br12: 1.987
C11-N13: 1.461
N13=N14: 1.233
N14-C15: 1.466
C15-C16: 1.524
C16-C17: 1.524
C17-C18: 1.523
C18-C19: 1.524
C19-C20: 1.534
C20-O21: 1.419
O21-C22: 1.415
C22-C23: 1.528
C23-C24: 1.536
C11-C3: 1.542
C24-C15: 1.525
C10:C6: 1.348
C24-C19: 1.527
O1-H25: 0.962
C2-H26: 1.094
C2-H27: 1.089
C3-H28: 1.096
C4-H29: 1.089
C4-H30: 1.089
C5-H31: 1.090
C5-H32: 1.093
C8-H33: 1.075
C15-H34: 1.096
C16-H35: 1.093
C16-H36: 1.091
C17-H37: 1.090
C17-H38: 1.094
C18-H39: 1.092
C18-H40: 1.095
C19-H41: 1.097
C20-H42: 1.090
C20-H43: 1.097
C22-H44: 1.097
C22-H45: 1.087
C23-H46: 1.090
C23-H47: 1.094
C24-H48: 1.095

angle: value (degrees)
O1-C2-C3: 114.7
C2-C3-C4: 112.0
C2-C3-C11: 114.2
C4-C3-C11: 112.3
C3-C4-C5: 112.4
C4-C5-C6: 107.0
C5-C6-O7: 123.9
C5-C6-C10: 128.3
O7-C6-C10: 107.8
C6-O7-C8: 103.8
O7-C8-N9: 115.3
C8-N9-C10: 103.2
N9-C10-C11: 126.6
N9-C10-C6: 109.9

### CCC(=O)N(C)CC(F)F

bond: length (Å)
C1-C2: 1.518
C2-C3: 1.516
C3=O4: 1.222
C3-N5: 1.367
N5-C6: 1.452
N5-C7: 1.447
C7-C8: 1.509
C8-F9: 1.357
C8-F10: 1.365
C1-H11: 1.087
C1-H12: 1.087
C1-H13: 1.089
C2-H14: 1.092
C2-H15: 1.092
C6-H16: 1.088
C6-H17: 1.085
C6-H18: 1.091
C7-H19: 1.087
C7-H20: 1.089
C8-H21: 1.087

angle: value (degrees)
C1-C2-C3: 111.7
C2-C3-O4: 121.9
C2-C3-N5: 117.3
O4-C3-N5: 120.7
C3-N5-C6: 123.9
C3-N5-C7: 116.8
C6-N5-C7: 118.3
N5-C7-C8: 112.0
C7-C8-F9: 109.1
C7-C8-F10: 109.6
F9-C8-F10: 107.1

### O=C1CCCCN1Cc1ccccc1

bond: length (Å)
O1=C2: 1.223
C2-C3: 1.515
C3-C4: 1.520
C4-C5: 1.518
C5-C6: 1.515
C6-N7: 1.459
N7-C8: 1.458
C8-C9: 1.508
C9:C10: 1.397
C10:C11: 1.389
C11:C12: 1.393
C12:C13: 1.389
C13:C14: 1.393
N7-C2: 1.365
C14:C9: 1.391
C3-H15: 1.093
C3-H16: 1.087
C4-H17: 1.093
C4-H18: 1.090
C5-H19: 1.090
C5-H20: 1.092
C6-H21: 1.092
C6-H22: 1.095
C8-H23: 1.087
C8-H24: 1.091
C10-H25: 1.082
C11-H26: 1.081
C12-H27: 1.081
C13-H28: 1.081
C14-H29: 1.083

angle: value (degrees)
O1-C2-C3: 120.4
O1-C2-N7: 122.1
C3-C2-N7: 117.4
C2-C3-C4: 114.4
C3-C4-C5: 108.7
C4-C5-C6: 109.4
C5-C6-N7: 112.6
C6-N7-C8: 115.3
C6-N7-C2: 124.4
C8-N7-C2: 118.2
N7-C8-C9: 112.3
C8-C9-C10: 119.8
C8-C9-C14: 121.0
C10-C9-C14: 119.1

### CP(C)C[C@@H](F)CCl

bond: length (Å)
C1-P2: 1.834
P2-C3: 1.836
P2-C4: 1.849
C4-C5: 1.509
C5-F6: 1.398
C5-C7: 1.516
C7-Cl8: 1.780
C1-H9: 1.091
C1-H10: 1.090
C1-H11: 1.087
C3-H12: 1.089
C3-H13: 1.089
C3-H14: 1.091
C4-H15: 1.095
C4-H16: 1.092
C5-H17: 1.091
C7-H18: 1.085
C7-H19: 1.086

angle: value (degrees)
C1-P2-C3: 98.9
C1-P2-C4: 100.8
C3-P2-C4: 97.7
P2-C4-C5: 113.4
C4-C5-F6: 109.0
C4-C5-C7: 114.3
F6-C5-C7: 105.4
C5-C7-Cl8: 110.3

### FC(F)(F)O[C@@H]1CCC=C1Cl

bond: length (Å)
F1-C2: 1.342
C2-F3: 1.338
C2-F4: 1.320
C2-O5: 1.336
O5-C6: 1.451
C6-C7: 1.530
C7-C8: 1.541
C8-C9: 1.502
C9=C10: 1.332
C10-Cl11: 1.714
C10-C6: 1.497
C6-H12: 1.088
C7-H13: 1.086
C7-H14: 1.089
C8-H15: 1.091
C8-H16: 1.089
C9-H17: 1.079

angle: value (degrees)
F1-C2-F3: 106.2
F1-C2-F4: 108.3
F1-C2-O5: 112.6
F3-C2-F4: 108.3
F3-C2-O5: 112.7
F4-C2-O5: 108.5
C2-O5-C6: 115.2
O5-C6-C7: 111.8
O5-C6-C10: 106.9
C7-C6-C10: 102.8
C6-C7-C8: 105.9
C7-C8-C9: 103.4
C8-C9-C10: 111.1
C9-C10-Cl11: 126.9

### N[C@@H]1CCCC[C@@H]1/C=C/c1ccccc1

bond: length (Å)
N1-C2: 1.462
C2-C3: 1.526
C3-C4: 1.525
C4-C5: 1.524
C5-C6: 1.526
C6-C7: 1.525
C7-C8: 1.500
C8=C9: 1.338
C9-C10: 1.469
C10:C11: 1.397
C11:C12: 1.390
C12:C13: 1.389
C13:C14: 1.393
C14:C15: 1.387
C7-C2: 1.541
C15:C10: 1.400
N1-H16: 1.012
N1-H17: 1.011
C2-H18: 1.099
C3-H19: 1.093
C3-H20: 1.094
C4-H21: 1.091
C4-H22: 1.091
C5-H23: 1.091
C5-H24: 1.095
C6-H25: 1.091
C6-H26: 1.092
C7-H27: 1.098
C8-H28: 1.087
C9-H29: 1.084
C11-H30: 1.082
C12-H31: 1.081
C13-H32: 1.081
C14-H33: 1.081
C15-H34: 1.081

angle: value (degrees)
N1-C2-C3: 109.4
N1-C2-C7: 109.4
C3-C2-C7: 110.4
C2-C3-C4: 112.2
C3-C4-C5: 110.8
C4-C5-C6: 111.1
C5-C6-C7: 110.7
C6-C7-C8: 115.0
C6-C7-C2: 111.1
C8-C7-C2: 109.7
C7-C8-C9: 126.0
C8-C9-C10: 126.4
C9-C10-C11: 118.7
C9-C10-C15: 123.2